Conformers of CC(=O)NC#COC(=O)[C@@H]1[C@@H](Cl)CC[C@]1(O)/C(=C/F)OC(F)(F)F (computed, isolated molecules, atoms numbered as in the SMILES, hydrogens last, ±0.4 kJ/mol)

conformer: shape | ΔE (kJ/mol)
1: C1-C2-N4-C5 0°; C6-O7-C8-O9 8°; O7-C8-C10-C11 -154°; C14-C15-O16-H35 74°; C14-C15-C17-C18 135° | 0.00
2: C1-C2-N4-C5 -1°; C6-O7-C8-O9 6°; O7-C8-C10-C11 -175°; C14-C15-O16-H35 168°; C14-C15-C17-C18 112° | 3.75
3: C1-C2-N4-C5 0°; C6-O7-C8-O9 0°; O7-C8-C10-C11 -153°; C14-C15-O16-H35 75°; C14-C15-C17-C18 134° | 3.87
4: C1-C2-N4-C5 -1°; C6-O7-C8-O9 -10°; O7-C8-C10-C11 66°; C14-C15-O16-H35 176°; C14-C15-C17-C18 22° | 9.66